Isomers, computed (isolated molecules, 298.15 K)

C6H11NO (±0.18 kcal/mol)

| isomer | ΔH relative to the lowest isomer listed (kcal/mol) |
| --- | --- |
| C=C[C@H](C)N/C=C\O | 0.0 |
| C=C[C@H](C)N/C=C/O | 5.3 |

C9H13N3O2 (±0.6 kcal/mol)

| isomer | ΔH relative to the lowest isomer listed (kcal/mol) |
| --- | --- |
| Nc1ccc([C@H](N)C(=O)NCO)cc1 | 0.0 |
| C=C[C@H](CC#N)C(=O)NCNC(C)=O | 6.8 |
| O=C(N[C@H]1CCCCO1)n1ccnc1 | 8.7 |
| Cc1c(N)nnc(O)c1C(=O)C(C)C | 22.3 |
| CC(C)(C)c1nc2c([nH]1)N(C=O)CO2 | 36.2 |
| NCC(CN)c1ccc([N+](=O)[O-])cc1 | 76.3 |
| CCc1cc(N(C)C)cc([N+](=O)[O-])n1 | 79.6 |
| CC(C)(CN)c1ncccc1[N+](=O)[O-] | 81.5 |

C11H11ClO2 (±0.6 kcal/mol)

| isomer | ΔH relative to the lowest isomer listed (kcal/mol) |
| --- | --- |
| C/C(=C/CC(=O)O)c1ccc(Cl)cc1 | 0.0 |
| CC(=O)O/C=C(\C)c1ccc(Cl)cc1 | 6.7 |
| COC(=O)/C=C(\C)c1ccc(Cl)cc1 | 9.0 |